**Geometry, computed (isolated molecules, Å, at the energy minimum)**

20
C7H11NO
N -0.8659 0.5836 -0.4006
H 2.5927 -1.0646 -0.3471
C -0.7284 0.2672 -1.7891
H -0.1713 -1.7640 0.7875
H -0.6860 0.3855 2.3312
C 0.1201 0.8561 1.7789
O -2.5978 -1.1649 -1.6239
C 0.6345 -1.1378 0.4191
H 1.6375 2.3152 1.7877
H -2.4973 -0.8122 -0.7261
H 0.6332 2.1827 3.3332
C 1.7866 -1.6790 0.0325
H -1.1334 1.5529 -0.2795
H -1.5648 -0.8951 -3.3625
C 0.8310 1.8381 2.3289
H 1.9542 -2.7446 0.0838
H 1.2214 0.8497 -0.0393
H 0.0782 0.6878 -2.3780
C 0.3512 0.3355 0.3909
C -1.5959 -0.5924 -2.3276

Structure: C=CC(C=C)N/C=C\O